Calculated isomers (isolated molecules, 298.15 K)

C11H14ClNO2 (±0.011 eV):

isomer: relative enthalpy (eV)
C#C[C@H]1[C@H](C(C)=O)[C@H]2NCC[C@@H](O)[C@]12Cl: 0.338
C#C[C@H]1[C@@H](C(C)=O)[C@H]2NCC[C@@H](O)[C@@]12Cl: 0.158
C#C[C@H]1[C@H](C(C)=O)[C@H]2NCC[C@H](O)[C@@]12Cl: 0.014
C#C[C@H]1[C@H](C(C)=O)[C@@H]2NCC[C@H](O)[C@]12Cl: 0.000

C8H12O3 (±0.009 eV):

COCC(=O)/C=C/CC(C)=O: 0.025
COCC(=O)/C=C\CC(C)=O: 0.000

C10H13F3N4O3 (±0.013 eV):

C[C@]1(/C=N\O)[C@H](Oc2nnno2)CC[C@@H](F)[C@H]1C(F)F: 0.094
C[C@]1(/C=N/O)[C@H](Oc2nnno2)CC[C@@H](F)[C@@H]1C(F)F: 0.023
C[C@]1(/C=N/O)[C@H](Oc2nnno2)CC[C@H](F)[C@@H]1C(F)F: 0.014
C[C@]1(/C=N/O)[C@H](Oc2nnno2)CC[C@@H](F)[C@H]1C(F)F: 0.000

C10H16O2 (±0.01 eV):

CC(=O)[C@@H]1CC[C@H]([C@H]2CO2)CC1: 0.007
CC(=O)[C@@H]1CC[C@@H]([C@H]2CO2)CC1: 0.000

C6H12N2O3 (±0.02 eV):

CON1CCC([N+](=O)[O-])CC1: 4.356
O=[N+]([O-])[C@H]1CCC[C@H](CO)N1: 2.522
N[C@H](CO)C(=O)NC[C@H]1CO1: 0.942
CC(=O)COC(=O)[C@H](N)CN: 0.000

C10H8FNOS (±0.03 eV):

N#CCOC(=S)Cc1ccc(F)cc1: 0.688
N#Cc1ccc(CC(=O)SCF)cc1: 0.013
N#Cc1ccc(CSC(=O)CF)cc1: 0.000

C5H7F4NO (±0.02 eV):

FN1CCO[C@H](C(F)(F)F)C1: 3.015
C/N=C(/CF)COC(F)(F)F: 1.669
C/N=C(\CCF)OC(F)(F)F: 1.251
N=C(CC(F)(F)F)OCCF: 1.044
F[C@H]1CN(C(F)(F)F)CCO1: 1.010
O=CN(CC(F)F)CC(F)F: 0.915
F[C@H]1C[C@H](OC(F)(F)F)CN1: 0.674
CC(=O)N[C@H](F)CC(F)(F)F: 0.000

C10H20O2S (±0.01 eV):

CC(C)[C@H]1CCCC[C@H]1S(C)(=O)=O: 0.077
CC(C)[C@H]1CCCC[C@@H]1S(C)(=O)=O: 0.000